**Computed geometry (gas phase, Å, at the energy minimum)**

**COc1n[nH]c(B(O)O)n1, C3H6BN3O3**

Rotational constants (GHz): 4.135, 0.710, 0.609

16
C3H6BN3O3
O 0.4671 2.1466 0.8675
N -0.6442 -0.4033 -1.0318
H -0.2189 -4.3425 -0.6714
H 1.1848 -2.3819 1.7022
O 0.8676 -3.0966 1.1405
H -1.1037 3.3256 0.1989
N 0.5184 -0.1777 0.7947
C -0.0154 3.3209 0.2183
B 0.1769 -2.6043 0.0876
O -0.3777 -3.4132 -0.8502
C 0.1309 1.0067 0.2720
H -1.1284 -0.7834 -1.8246
N -0.5826 0.9364 -0.8437
H 0.3576 4.1525 0.8046
H 0.3587 3.3749 -0.8023
C 0.0087 -1.0608 -0.0621

**CO[C@H]1OCS[C@H]2SCS[C@@H]12, C6H10O2S3**

Rotational constants (GHz): 0.928, 0.811, 0.579

21
C6H10O2S3
H -1.7121 -1.4774 2.2299
O -0.9823 1.6391 0.1868
H -2.7902 -1.0474 0.8820
S 2.3795 -0.6004 0.0338
C -0.9276 0.3308 -0.3455
H 0.8321 -2.4250 0.2211
C 0.1808 0.1847 -1.3964
H 2.1218 -2.7821 -0.9687
O -0.7768 -0.6226 0.6563
C -1.9303 -0.7282 1.4757
C 1.4383 -2.0283 -0.5863
S 1.5770 2.2968 -0.2307
H 0.4700 1.2125 1.5917
H 2.1587 0.7860 -1.9135
H -0.0062 2.9255 1.3994
H -2.1596 0.2220 1.9578
C 0.1933 1.9921 0.8822
H -1.8932 0.2026 -0.8435
C 1.5766 0.6642 -1.0025
H -0.1381 0.7669 -2.2625
S 0.3882 -1.5121 -1.9671